# Bonds broken and formed, computed (gas phase, 298.15 K, bond dissociation enthalpies in kcal/mol, machine-learned potential, ±0.6 kcal/mol)

C=Cc1ccc2ccc(C)nc2c1 + chlorine (ClCl) → hydrogen chloride (Cl) + C=Cc1ccc2c(Cl)cc(C)nc2c1
Broken: H-C in C=Cc1ccc2ccc(C)nc2c1 112.3, Cl-Cl in chlorine (ClCl) 57.8
Formed: H-Cl in hydrogen chloride (Cl) 103.0, C-Cl in C=Cc1ccc2c(Cl)cc(C)nc2c1 96.6
ΔH = 170.1 - 199.6 = -29.5 kcal/mol